# Electron affinities of radicals (calculated, isolated molecules, 298.15 K, from a machine-learned potential, ±0.5 kcal/mol)

radical: anion; electron affinity (kcal/mol)
N[C](N)C(=O)OCBr: N[C-](N)C(=O)OCBr; 27.7
[NH]C(N)C(=O)OCBr: [NH-]C(N)C(=O)OCBr; 40.5